# Conformers (calculated, isolated molecules, atoms numbered as in the SMILES, hydrogens last, machine-learned potential, ±0.1 kcal/mol)

## C=CCC(=O)CCC(=O)C#N

conformer  shape                                                                                       ΔE (kcal/mol)
1          C1-C2-C3-C4 -128°; C2-C3-C4-O5 -15°; C3-C4-C6-C7 165°; C4-C6-C7-C8 -67°; C6-C7-C8-O9 -7°    0.00
2          C1-C2-C3-C4 114°; C2-C3-C4-O5 91°; C3-C4-C6-C7 176°; C4-C6-C7-C8 69°; C6-C7-C8-O9 17°       0.13
3          C1-C2-C3-C4 -115°; C2-C3-C4-O5 -100°; C3-C4-C6-C7 178°; C4-C6-C7-C8 -69°; C6-C7-C8-O9 -13°  0.17
4          C1-C2-C3-C4 129°; C2-C3-C4-O5 8°; C3-C4-C6-C7 177°; C4-C6-C7-C8 -68°; C6-C7-C8-O9 -14°      0.41
5          C1-C2-C3-C4 -12°; C2-C3-C4-O5 103°; C3-C4-C6-C7 179°; C4-C6-C7-C8 -67°; C6-C7-C8-O9 -18°    0.51

## C[C@@H]1[C@@H]2CCS[C@@H]2S[C@H]1C(=O)NC1CCCCCC1

conformer  shape                                                           ΔE (kcal/mol)
1          S8-C9-C10-O11 -157°; C9-C10-N12-C13 177°; C10-N12-C13-C14 76°   0.00
2          S8-C9-C10-O11 -159°; C9-C10-N12-C13 176°; C10-N12-C13-C14 154°  0.26
3          S8-C9-C10-O11 171°; C9-C10-N12-C13 179°; C10-N12-C13-C14 155°   1.48
4          S8-C9-C10-O11 107°; C9-C10-N12-C13 174°; C10-N12-C13-C14 83°    1.62
5          S8-C9-C10-O11 -157°; C9-C10-N12-C13 177°; C10-N12-C13-C14 -59°  1.71

## C[C@@H]1[C@H]2CCS[C@@H]2S[C@@H]1C(=O)NC1CCCCCC1

conformer  shape                                                            ΔE (kcal/mol)
1          S8-C9-C10-O11 153°; C9-C10-N12-C13 179°; C10-N12-C13-C14 79°     0.00
2          S8-C9-C10-O11 156°; C9-C10-N12-C13 180°; C10-N12-C13-C14 -159°   0.42
3          S8-C9-C10-O11 152°; C9-C10-N12-C13 177°; C10-N12-C13-C14 144°    0.50
4          S8-C9-C10-O11 152°; C9-C10-N12-C13 -180°; C10-N12-C13-C14 -59°   1.83
5          S8-C9-C10-O11 154°; C9-C10-N12-C13 -176°; C10-N12-C13-C14 -157°  2.52

## C=C(C)CC(=O)CCF

conformer  shape                                                                   ΔE (kcal/mol)
1          C1-C2-C4-C5 121°; C2-C4-C5-O6 113°; C4-C5-C7-C8 147°; C5-C7-C8-F9 -69°  0.00
2          C1-C2-C4-C5 106°; C2-C4-C5-O6 90°; C4-C5-C7-C8 171°; C5-C7-C8-F9 180°   0.11
3          C1-C2-C4-C5 112°; C2-C4-C5-O6 98°; C4-C5-C7-C8 174°; C5-C7-C8-F9 -179°  0.16
4          C1-C2-C4-C5 109°; C2-C4-C5-O6 107°; C4-C5-C7-C8 -103°; C5-C7-C8-F9 64°  0.57
5          C1-C2-C4-C5 110°; C2-C4-C5-O6 -1°; C4-C5-C7-C8 178°; C5-C7-C8-F9 -179°  0.77